# Reaction enthalpies from bond strengths (computed, gas phase, 298.15 K, bond dissociation enthalpies in kJ/mol, machine-learned potential, ±2 kJ/mol)

CC(C)n1ccc(=O)cc1 + CCl → Cn1ccc(=O)cc1 + CC(C)Cl
Broken: N-C in CC(C)n1ccc(=O)cc1 317, C-Cl in CCl 350
Formed: N-C in Cn1ccc(=O)cc1 313, C-Cl in CC(C)Cl 357
ΔH = 667 - 670 = -3 kJ/mol